A relaxed molecule: calculated positions (Å); atoms in no particular order

Positions:
H1 2.327 2.469 2.351
H2 -4.675 -1.878 0.639
H3 3.385 1.852 -1.999
H4 0.351 -0.930 -4.754
H5 -3.714 -3.257 1.173
C6 -2.616 -1.487 0.863
C7 2.558 1.399 -1.467
C8 1.781 0.479 -2.223
C9 1.381 1.332 0.795
C10 -0.613 0.122 1.476
H11 -3.632 -2.723 -0.505
H12 0.183 0.106 -0.507
H13 -1.185 0.323 3.537
C14 0.309 0.486 0.493
C15 -3.717 -2.382 0.525
H16 -0.630 -1.315 -3.337
H17 0.839 -2.233 -3.671
C18 0.590 1.450 3.087
C19 1.504 1.809 2.106
C20 -1.702 -0.748 1.146
C21 -0.469 0.608 2.780
C22 2.386 1.760 -0.179
H23 0.703 1.828 4.093
C24 1.163 -0.297 -2.916
C25 0.390 -1.242 -3.712
H26 3.106 2.472 0.209

Bonds of each atom but hydrogen, with their lengths:
C6: C15 1.459, C20 1.209
C7: H3 1.083, C8 1.422, C22 1.349
C8: C7 1.422, C24 1.210
C9: C14 1.399, C19 1.400, C22 1.464
C10: C14 1.396, C20 1.432, C21 1.399
C14: C9 1.399, C10 1.396, H12 1.077
C15: H2 1.088, H5 1.089, C6 1.459, H11 1.088
C18: C19 1.388, C21 1.387, H23 1.081
C19: H1 1.083, C9 1.400, C18 1.388
C20: C6 1.209, C10 1.432
C21: C10 1.399, H13 1.080, C18 1.387
C22: C7 1.349, C9 1.464, H26 1.084
C24: C8 1.210, C25 1.457
C25: H4 1.088, H16 1.089, H17 1.089, C24 1.457

Double bond: C7=C22
Triple bonds: C6#C20, C8#C24
Aromatic bonds: C9:C14, C9:C19, C10:C14, C10:C21, C18:C19, C18:C21

SMILES: CC#C/C=C\c1cccc(C#CC)c1

Atoms in the order of the SMILES: C25, C24, C8, C7, C22, C9, C19, C18, C21, C10, C20, C6, C15, C14